Geometry of O=C(N[C@@H]1CCOC1)O[C@@H]1CO[C@H]2CCCCC[C@@H]21, C14H23NO4 (computed, gas phase, Å, at the energy minimum)

42
C14H23NO4
H 3.367 -0.812 0.594
C 0.113 -0.289 4.566
C 1.197 0.643 1.665
H 2.246 -1.541 -0.571
C -2.790 -0.930 -4.675
H 0.693 2.704 1.891
C -0.671 -1.587 -4.251
H -0.563 1.623 5.227
H -0.041 -2.175 -3.590
H 0.228 0.401 -4.400
H 0.985 1.687 4.418
C -0.006 1.223 4.379
H 2.116 0.912 2.195
H -2.445 1.108 -3.915
C 1.616 0.380 0.225
O -2.026 -1.938 -4.019
O 1.681 0.368 -2.435
C 1.075 -0.999 3.621
C 2.312 -0.959 0.346
C 0.603 0.261 -1.895
H 2.103 -0.690 3.832
H 0.428 -0.500 5.590
H -0.228 -0.977 1.900
C 0.818 -0.759 2.146
O 0.416 0.252 -0.557
N -0.592 0.172 -2.533
C -1.971 0.371 -4.558
H -2.935 -1.206 -5.724
C 0.162 1.751 1.848
C -0.633 -0.091 -3.959
O 1.652 -1.655 1.399
H -1.817 0.826 -5.534
H -3.760 -0.884 -4.188
H -1.232 2.577 3.232
H -0.478 1.790 0.968
H 1.028 -2.074 3.798
H -1.515 0.890 2.897
H -0.886 -0.724 4.458
H -1.369 -0.140 -1.974
H -0.396 -1.782 -5.295
H 2.245 1.151 -0.212
C -0.726 1.621 3.088

Rotational constants (GHz): 0.775, 0.165, 0.158